Proton affinities (calculated, isolated molecules, 298.15 K, ±0.5 kcal/mol):

NC(=O)N1CCN(C=O)CC1:

ion formed	atom	proton affinity (kcal/mol)
NC(=O)N1CCN(C=[OH+])CC1	O	213.0
NC(=[OH+])N1CCN(C=O)CC1	O	212.5

NC(=O)N1CCN(CO)CC1:

ion formed	atom	proton affinity (kcal/mol)
NC(=O)N1CC[NH+](CO)CC1	N	224.4
NC(=[OH+])N1CCN(CO)CC1	O	219.5

NC(=O)N1CCN(Cc2ccccc2)CC1:

ion formed	atom	proton affinity (kcal/mol)
NC(=O)N1CC[NH+](Cc2ccccc2)CC1	N	231.1
NC(=[OH+])N1CCN(Cc2ccccc2)CC1	O	220.1

NC(=O)N1CCN(S)CC1:

ion formed	atom	proton affinity (kcal/mol)
NC(=[OH+])N1CCN(S)CC1	O	216.2
NC(=O)N1CC[NH+](S)CC1	N	214.9
NC(=O)N1CCN([SH2+])CC1	S	182.8

NCN1CCN(Br)CC1:

ion formed	atom	proton affinity (kcal/mol)
NC[NH+]1CCN(Br)CC1	N	228.3
NCN1CC[NH+](Br)CC1	N	222.1
[NH3+]CN1CCN(Br)CC1	N	217.3

NCN1CCN(C(F)(F)F)CC1:

ion formed	atom	proton affinity (kcal/mol)
NC[NH+]1CCN(C(F)(F)F)CC1	N	226.3
[NH3+]CN1CCN(C(F)(F)F)CC1	N	215.9
NCN1CC[NH+](C(F)(F)F)CC1	N	209.0

NCN1CCN(C(N)=O)CC1:

ion formed	atom	proton affinity (kcal/mol)
NC[NH+]1CCN(C(N)=O)CC1	N	231.2
NC(=O)N1CCN(C[NH3+])CC1	N	226.9

NCN1CCN(C2CC2)CC1:

ion formed	atom	proton affinity (kcal/mol)
NC[NH+]1CCN(C2CC2)CC1	N	234.8
NCN1CC[NH+](C2CC2)CC1	N	233.4
[NH3+]CN1CCN(C2CC2)CC1	N	222.0